**Isomers of C9H14O4, computed (gas phase, 298.15 K, ±0.01 eV)**

| isomer | relative enthalpy (eV) |
| --- | --- |
| COC(=O)CC(=O)/C=C(/O)C(C)C | 0.437 |
| COC(=O)CC(=O)/C=C(\O)C(C)C | 0.000 |